Tautomeric equilibria, computed (isolated molecules, 298.15 K, ±0.6 kcal/mol)

tautomer A: tautomer B; ΔH (A to B) (kcal/mol); ΔG (A to B) (kcal/mol); B at equilibrium (%)
NCC1=C(O)OC(c2ccccc2)C1: NCC1CC(c2ccccc2)OC1=O; -22.2; -22.3; >99
N=C(O)c1cocc1[N+](=O)[O-]: NC(=O)c1cocc1[N+](=O)[O-]; -13.0; -13.4; >99